## Geometry, calculated (gas phase, Å, at the energy minimum)

25
C11H13N
N 3.7728 -0.5883 0.2111
C -1.2290 0.1873 -1.0292
C -3.0402 -0.8717 0.1787
H -4.3413 0.4377 1.2768
H -3.1166 2.4848 0.6133
C -2.7850 1.5173 0.2638
H 0.0945 0.9801 -2.5047
H 3.5683 -0.2199 2.8627
C -3.4732 0.3681 0.6370
H -1.1343 2.3206 -0.8492
H -0.1094 -0.7509 -2.5839
C 2.6583 -0.0989 2.2920
C 1.3802 -0.1212 0.2192
H 3.6077 -1.2763 -0.5072
H 1.7665 0.2119 2.8125
H 2.1787 -0.1856 -1.7174
C -1.6705 1.4245 -0.5632
C 0.0009 0.0835 -1.8861
H 0.4919 0.0012 0.8260
C -1.9252 -0.9585 -0.6473
H -3.5712 -1.7693 0.4634
C 2.6281 -0.2923 0.9623
H 4.5558 -0.8598 0.7842
H -1.5888 -1.9253 -0.9997
C 1.2811 -0.0991 -1.1149
SMILES: C=C(N)/C=C/Cc1ccccc1

25
C11H13N
C 0.5385 -1.2346 0.7262
C -0.9054 -0.8108 0.5342
C -3.5715 0.0324 0.3007
H -4.5979 0.3584 0.2118
H -3.7958 -0.6717 2.3188
C -2.6935 0.1833 -0.7630
C -3.1198 -0.5466 1.4844
C 2.1580 -0.3559 -1.0506
H 1.0048 -0.5554 1.4397
H 0.5397 -2.2239 1.1875
H 1.6451 2.5533 0.4676
H 0.5651 1.3225 0.2196
H -1.4550 -1.4116 2.5195
C -1.8012 -0.9636 1.5965
H -0.6930 -0.1194 -1.4841
C 3.4555 1.6982 -1.0775
H 4.1423 1.2248 -1.7606
N 1.5360 1.5563 0.3667
C 2.3996 1.0176 -0.5958
H 1.3154 -2.2400 -1.0665
H -3.0342 0.6269 -1.6883
C -1.3687 -0.2365 -0.6469
C 1.3609 -1.3005 -0.5273
H 2.7166 -0.6183 -1.9404
H 3.6584 2.7151 -0.7723
SMILES: C=C(N)/C=C\Cc1ccccc1

19
C6H10O3
C 0.8301 0.1744 1.0884
H -0.4717 0.2458 -1.5006
H 2.7954 0.7379 0.4752
H -1.2829 -2.0809 -1.8739
H 1.9714 1.9456 1.4707
H -1.9885 -2.1007 -0.2547
C 1.8379 1.2223 0.6636
O -0.4266 0.8307 1.3442
O 1.4614 1.8661 -0.5394
C -0.7361 -0.3897 -0.6536
H 1.3645 -1.0102 -0.6615
H 0.7515 2.4779 -0.3320
H 0.3408 -1.8493 0.5085
H 1.1520 -0.2636 2.0328
C -1.3399 0.5419 0.3791
H -2.6288 -1.0025 -1.4773
C 0.5318 -0.8899 0.0275
C -1.7190 -1.4592 -1.0939
O -2.4433 1.0034 0.3972
SMILES: C[C@@H]1C[C@@H](CO)OC1=O

19
C6H10O3
O -0.3466 0.8171 2.5724
H -1.0608 0.4583 -2.7822
H -1.9070 -0.7034 -0.7451
H 2.3614 -0.0442 1.2092
C 0.2600 -0.6723 -0.5553
C -0.4040 0.3190 1.4876
C -1.2047 0.9952 -1.8453
O -0.2140 1.9979 -1.7897
O -1.2478 0.7786 0.5245
H -0.1745 -1.7499 1.2577
C -1.0895 0.0202 -0.6944
H -0.3582 2.4942 -0.9799
C 1.7908 -0.9208 1.5141
H 1.7621 -0.9439 2.6010
H 0.3006 -1.6024 -1.1173
H 2.3091 -1.8090 1.1574
H -2.2063 1.4315 -1.8500
H 1.0443 -0.0057 -0.9154
C 0.3852 -0.8604 0.9508
SMILES: C[C@@H]1C[C@H](CO)OC1=O